**Car of single atoms of Cl, Na and O, Na8Cl8O9, computed**

Start (Å):
O -6.85 0.05 0.05
Cl -2.91 0.06 0.11
O -0.80 0.04 0.09
Na 1.18 0.04 0.02
Cl 3.26 -0.11 -0.02
O 5.19 -0.01 0.01
Na 6.90 0.43 -0.03
Cl 6.88 2.38 0.06
O 5.20 2.77 -0.13
Na 3.26 3.00 -0.02
Cl 2.30 4.87 0.12
O 0.81 5.50 0.00
Na -1.35 5.54 -0.09
Cl -2.98 5.15 0.03
O -3.91 3.19 0.03
Na -5.58 2.75 0.03
Cl -6.85 2.06 -0.00
O -2.12 -2.11 -0.13
Na -6.13 -2.00 -0.08
Cl -5.04 -3.72 0.00
O -3.09 -3.84 -0.12
Na 6.03 -2.14 -0.10
Cl 2.22 -2.01 -0.05
O 3.13 -3.77 0.04
Na 4.99 -3.74 -0.00

Relaxed: Na8Cl8O9
Energy released: 45.2 eV, ±2%

Heated to 2200 K, 1.5 ps at each temperature: Na4Cl5O5, Na3Cl2O3 and NaClO

---

**Car of single atoms of H and O, H22O4**

Start (Å):
H -3.34 -0.08 -0.03
H -2.20 -0.05 -0.03
H -1.30 -0.10 -0.04
H -0.41 0.07 0.01
H 0.62 -0.04 0.06
H 1.52 -0.00 -0.02
H 2.54 -0.13 0.07
H 3.34 0.15 0.09
H 3.35 1.22 -0.02
H 2.49 1.35 -0.06
H 1.65 1.48 -0.00
H 1.19 2.36 -0.04
H 0.44 2.64 0.05
H -0.60 2.76 -0.01
H -1.41 2.46 0.03
H -1.76 1.46 -0.03
H -2.79 1.30 -0.03
H -3.31 1.05 -0.08
O -1.05 -0.91 -0.09
O -2.81 -0.87 -0.08
O -2.42 -1.72 -0.02
O -1.50 -1.71 0.04
H 2.85 -0.88 0.03
H 1.16 -1.00 -0.00
H 1.54 -1.69 -0.04
H 2.47 -1.68 -0.05

Relaxed: H2O4 and 10 H2 (hydrogen)
Energy released: 6733 kJ/mol, ±2%

Heated to 2200 K, 1.5 ps at each temperature: 2 HO, 10 H2 and O2 (oxygen)

---

**Fish of single atoms of H and Li, H7Li7**

Start (Å):
Li 2.90 0.66 0.05
H 1.52 1.21 0.03
Li 0.18 1.90 -0.04
H -0.96 1.23 0.03
Li -1.98 0.29 -0.04
H -3.08 -0.69 -0.07
Li -4.13 -1.47 -0.05
H -4.15 0.02 -0.01
Li -4.14 1.52 0.09
H -3.15 0.69 0.16
Li -0.90 -1.23 0.04
H 0.27 -1.91 0.10
Li 1.46 -1.36 0.02
H 2.90 -0.67 -0.01

Relaxed: H7Li7
Energy released: 10.3 eV, ±2%

Heated to 2200 K, 1.5 ps at each temperature: H5Li5 and 2 HLi

---

**Tree of single atoms of O and P, P4O8**

Start (Å):
O -0.12 -0.06 0.02
O -0.05 1.72 0.05
P -0.04 3.38 -0.01
O -0.03 5.13 0.01
P 0.01 6.88 0.04
O 0.06 8.61 -0.03
O -3.66 3.61 -0.05
P -1.82 3.15 -0.01
O 1.76 3.11 -0.05
P 3.57 3.69 -0.06
O -2.53 6.68 -0.08
O 2.41 6.69 -0.07

Relaxed: P4O8
Energy released: 35.0 eV, ±2%

Relaxed positions (Å):
O -2.35 3.02 -1.14
O 0.46 1.93 1.46
P 0.40 3.15 0.70
O 0.32 4.53 1.54
P -0.15 5.83 0.71
O -1.41 5.21 -0.07
O -0.13 4.14 -1.92
P -1.17 3.76 -0.76
O 1.62 3.47 -0.30
P 1.38 4.64 -1.44
O -0.37 7.03 1.45
O 0.95 5.89 -0.45

---

**Wheel of single atoms of Cl and Na, Na9Cl17**

Start (Å):
Cl 7.14 2.58 -0.01
Cl 5.76 4.94 0.01
Na 3.95 6.74 0.13
Cl 1.28 7.48 -0.08
Cl -1.46 7.46 -0.08
Na -3.98 6.83 -0.02
Cl -5.74 4.83 -0.05
Cl -7.13 2.58 -0.02
Cl -7.95 -0.01 -0.07
Na -7.12 -2.67 0.00
Na -5.85 -4.98 -0.04
Cl -3.99 -6.78 0.08
Cl -1.26 -7.55 -0.08
Cl 1.28 -7.57 -0.05
Cl 3.89 -6.79 0.07
Na 5.80 -4.98 0.07
Cl 7.10 -2.71 0.02
Cl -5.18 0.07 -0.05
Na -2.60 -0.04 0.03
Cl 0.03 0.06 -0.06
Na 2.55 -0.05 -0.02
Na 5.09 0.10 0.08
Cl -0.02 -5.18 -0.02
Cl -0.01 -2.52 -0.03
Na -0.03 2.65 0.01
Cl 0.02 5.25 0.01

Relaxed: Na9Cl17
Energy released: 483 kcal/mol, ±2%

Heated to 2200 K, 1.5 ps at each temperature: Na4Cl4, Na3Cl3, Na2Cl2 and 4 Cl2

---

**Wheel of single atoms of O and P, P22O5**

Start (Å):
P 5.32 0.05 -0.00
P 4.87 1.84 0.02
P 4.08 3.37 -0.02
P 2.80 4.85 0.03
P 0.93 5.17 0.08
P -0.84 5.22 0.07
P -2.64 4.67 0.03
P -4.01 3.36 -0.12
P -4.94 1.74 0.04
P -5.35 -0.01 0.05
P -4.99 -1.83 -0.09
P -4.03 -3.35 -0.02
P -2.76 -4.70 0.05
P -1.03 -5.07 -0.00
P 0.81 -5.09 0.07
P 2.66 -4.69 0.02
P 4.08 -3.40 0.02
P 4.96 -1.82 0.12
O -3.66 0.14 0.04
O -1.81 0.05 -0.05
O -0.08 0.04 0.02
O 1.80 -0.02 -0.01
O 3.55 -0.09 -0.04
P 0.05 -3.63 -0.01
P -0.04 -1.76 0.05
P -0.09 1.81 0.10
P 0.07 3.63 -0.03

Relaxed: P22O5
Energy released: 57.6 eV, ±2%

Relaxed positions (Å):
P (3.75, 2.56, -0.53); P (2.44, 3.41, 1.11); P (1.69, 4.05, -0.87); P (3.01, 5.40, 0.32); P (1.22, 6.30, 1.27); P (-1.29, 4.16, 1.32); P (-1.86, 2.35, 0.56); P (-0.97, 2.38, -1.42); P (-1.80, 0.74, -2.31); P (-4.25, -0.63, -1.51); P (-4.61, -2.01, -0.07); P (-2.69, -2.00, 1.02); P (-3.15, -3.70, 2.29); P (-1.45, -4.85, 2.37); P (1.18, -5.54, 0.52); P (2.63, -4.92, -0.77); P (2.16, -2.87, -1.41); P (2.50, -1.91, 0.36); O (-2.77, 0.03, -1.19); O (1.18, 0.77, 0.86); O (0.09, -0.28, 0.52); O (-0.80, -2.25, -1.52); O (3.59, 1.08, -0.55); P (-0.01, -3.79, 1.15); P (-1.41, -3.10, -0.47); P (1.42, -0.15, -0.48); P (-0.07, 5.26, -0.13)

Heated to 2200 K, 1.5 ps at each temperature: P9O4, P11O and P2